Bond dissociation enthalpy by substituent, calculated (gas phase, 298.15 K, machine-learned potential, ±2 kJ/mol)

substituent,molecule,product,bond dissociation enthalpy (kJ/mol)
silyl,C=CCC(N)[SiH3],C=CC[C](N)[SiH3] + [H],355.1
benzyl,C=CCC(N)Cc1ccccc1,C=CC[C](N)Cc1ccccc1 + [H],381.7
cyanomethyl,C=CCC(N)CC#N,C=CC[C](N)CC#N + [H],383.2
hydroxymethyl,C=CCC(N)CO,C=CC[C](N)CO + [H],388.0
H,C=CCCN,C=CC[CH]N + [H],383.1
acetyl,C=CCC(N)C(C)=O,C=CC[C](N)C(C)=O + [H],314.6
nitro,C=CCC(N)[N+](=O)[O-],C=CC[C](N)[N+](=O)[O-] + [H],352.4
difluoromethyl,C=CCC(N)C(F)F,C=CC[C](N)C(F)F + [H],384.8
cyano,C=CCC(N)C#N,C=CC[C](N)C#N + [H],353.6
carboxymethyl,C=CCC(N)CC(=O)O,C=CC[C](N)CC(=O)O + [H],385.5
chloromethyl,C=CCC(N)CCl,C=CC[C](N)CCl + [H],374.6
methyl,C=CCC(C)N,C=CC[C](C)N + [H],379.1

substituent,molecule,product,bond dissociation enthalpy (kJ/mol)
ethynyl,C#CN1CCC(S(C)(=O)=O)C1,C#CN1C[CH]C(S(C)(=O)=O)C1 + [H],404.5
amino,CS(=O)(=O)C1CCN(N)C1,CS(=O)(=O)C1[CH]CN(N)C1 + [H],405.3
cyclopropyl,CS(=O)(=O)C1CCN(C2CC2)C1,CS(=O)(=O)C1[CH]CN(C2CC2)C1 + [H],405.3
methylthio,CSN1CCC(S(C)(=O)=O)C1,CSN1C[CH]C(S(C)(=O)=O)C1 + [H],405.0
dimethylamino,CN(C)N1CCC(S(C)(=O)=O)C1,CN(C)N1C[CH]C(S(C)(=O)=O)C1 + [H],409.9
acetamido,CC(=O)NN1CCC(S(C)(=O)=O)C1,CC(=O)NN1C[CH]C(S(C)(=O)=O)C1 + [H],403.0
methylsulfonyl,CS(=O)(=O)C1CCN(S(C)(=O)=O)C1,CS(=O)(=O)C1[CH]CN(S(C)(=O)=O)C1 + [H],411.8
bromo,CS(=O)(=O)C1CCN(Br)C1,CS(=O)(=O)C1[CH]CN(Br)C1 + [H],407.8
methyl,CN1CCC(S(C)(=O)=O)C1,CN1C[CH]C(S(C)(=O)=O)C1 + [H],405.7
isopropyl,CC(C)N1CCC(S(C)(=O)=O)C1,CC(C)N1C[CH]C(S(C)(=O)=O)C1 + [H],404.1
trifluoromethyl,CS(=O)(=O)C1CCN(C(F)(F)F)C1,CS(=O)(=O)C1[CH]CN(C(F)(F)F)C1 + [H],404.7
carbamoyl,CS(=O)(=O)C1CCN(C(N)=O)C1,CS(=O)(=O)C1[CH]CN(C(N)=O)C1 + [H],407.0

substituent,molecule,product,bond dissociation enthalpy (kJ/mol)
dimethylamino,CN(C)COCC(C)(C)C,[CH2]N(C)C + CC(C)(C)C[O],339.0
isopropyl,CC(C)COCC(C)(C)C,[CH2]C(C)C + CC(C)(C)C[O],360.0
tert-butyl,CC(C)(C)COCC(C)(C)C,[CH2]C(C)(C)C + CC(C)(C)C[O],363.3
methoxy,COCOCC(C)(C)C,[CH2]OC + CC(C)(C)C[O],369.5
hydroxymethyl,CC(C)(C)COCCO,CC(C)(C)C[O] + [CH2]CO,363.7
phenyl,CC(C)(C)COCc1ccccc1,CC(C)(C)C[O] + [CH2]c1ccccc1,304.4
ethynyl,C#CCOCC(C)(C)C,C#C[CH2] + CC(C)(C)C[O],299.5
methyl,CCOCC(C)(C)C,[CH2]C + CC(C)(C)C[O],356.7
benzyl,CC(C)(C)COCCc1ccccc1,CC(C)(C)C[O] + [CH2]Cc1ccccc1,361.5
methylsulfonyl,CC(C)(C)COCS(C)(=O)=O,CC(C)(C)C[O] + [CH2]S(C)(=O)=O,363.2
fluoro,CC(C)(C)COCF,CC(C)(C)C[O] + [CH2]F,391.4
aminomethyl,CC(C)(C)COCCN,CC(C)(C)C[O] + [CH2]CN,362.2